Geometry and vibrations, computed (isolated molecules, Å, at the energy minimum):

C[C@@H]1O[C@](Sc2nnsn2)(C(F)(F)F)C[C@H]([Si](C)(C)C)[C@@]1(N)CO, C12H21F3N4O2S2Si

45
C12H21F3N4O2S2Si
C -1.01 -1.70 2.53
C -0.42 -1.20 1.23
O 1.00 -1.10 1.49
C 1.79 -0.75 0.41
S 1.93 -2.07 -0.88
C 2.07 -3.51 0.11
N 1.00 -3.98 0.83
N 1.29 -5.08 1.45
S 2.86 -5.49 1.11
N 3.18 -4.23 0.15
C 3.18 -0.50 1.03
F 3.11 0.47 1.95
F 4.05 -0.11 0.10
F 3.67 -1.58 1.63
C 1.31 0.50 -0.33
C -0.19 0.47 -0.60
Si -0.74 1.97 -1.62
C -1.02 3.51 -0.58
C 0.63 2.35 -2.84
C -2.28 1.59 -2.60
C -0.94 0.16 0.73
N -0.73 1.14 1.79
C -2.45 0.09 0.51
O -2.83 -0.80 -0.53
H -0.92 -0.96 3.31
H -2.07 -1.95 2.40
H -0.49 -2.61 2.82
H -0.56 -1.94 0.44
H 1.88 0.59 -1.26
H 1.57 1.37 0.28
H -0.40 -0.38 -1.27
H -1.88 3.43 0.08
H -0.14 3.77 0.02
H -1.21 4.36 -1.25
H 0.88 1.47 -3.44
H 0.32 3.13 -3.52
H 1.55 2.69 -2.35
H -2.52 2.44 -3.25
H -3.15 1.37 -1.98
H -2.12 0.72 -3.24
H 0.19 1.05 2.19
H -0.82 2.08 1.44
H -2.80 1.07 0.22
H -2.93 -0.16 1.45
H -2.84 -1.70 -0.18

Frequencies (harmonic, cm-1): 28, 32, 37, 58, 63, 71, 81, 101, 115, 120, 134, 153, 162, 176, 186, 191, 200, 206, 215, 220, 222, 241, 246, 250, 273, 279, 289, 302, 308, 312, 331, 348, 375, 381, 419, 458, 463, 478, 523, 546, 557, 576, 599, 618, 627, 645, 666, 680, 692, 700, 710, 731, 739, 765, 774, 789, 812, 846, 859, 862, 868, 874, 878, 902, 937, 974, 986, 1000, 1026, 1059, 1076, 1090, 1102, 1137, 1152, 1178, 1182, 1198, 1211, 1220, 1229, 1244, 1271, 1285, 1288, 1291, 1303, 1306, 1331, 1352, 1377, 1379, 1391, 1398, 1405, 1414, 1424, 1456, 1458, 1464, 1470, 1475, 1480, 1492, 1494, 1500, 1522, 1656, 3006, 3020, 3024, 3031, 3045, 3052, 3054, 3058, 3099, 3100, 3102, 3104, 3105, 3108, 3111, 3132, 3133, 3153, 3512, 3603, 3848
Zero-point energy: 899.9 kJ/mol
Entropy at 298.15 K (vibrations below 60 cm^-1 counted as 60): 733.9 J/(mol K)
Rotational constants (GHz): 0.324, 0.136, 0.121

C[C@@H]1O[C@@H]2[C@@H](CC[C@H]1Cl)[C@H]1CCC[C@@H](CN)[C@@H]1N2CCO, C16H29ClN2O2

50
C16H29ClN2O2
C -2.22 -2.51 2.23
C -1.16 -1.59 2.82
O -1.11 -0.36 2.10
C -0.27 -0.35 0.96
C 1.10 0.23 1.29
C 2.02 -0.82 1.87
C 1.44 -1.43 3.15
C 0.20 -2.31 2.93
Cl 0.05 -3.45 4.31
C 1.49 0.97 -0.00
C 2.83 0.75 -0.67
C 2.91 1.70 -1.86
C 1.70 1.59 -2.78
C 0.35 1.72 -2.06
C -0.80 1.72 -3.07
N -0.89 0.47 -3.82
C 0.35 0.64 -0.98
N -0.81 0.49 -0.09
C -2.02 -0.09 -0.71
C -3.26 0.69 -0.35
O -3.62 0.57 1.02
H -2.34 -3.39 2.85
H -1.93 -2.84 1.23
H -3.16 -1.98 2.16
H -1.45 -1.30 3.83
H -0.17 -1.38 0.59
H 0.92 0.98 2.07
H 2.99 -0.38 2.11
H 2.20 -1.61 1.14
H 2.20 -2.07 3.61
H 1.20 -0.65 3.87
H 0.36 -2.95 2.07
H 1.41 2.04 0.21
H 2.93 -0.29 -1.00
H 3.65 0.94 0.02
H 2.97 2.73 -1.48
H 3.82 1.52 -2.43
H 1.73 0.62 -3.28
H 1.76 2.35 -3.57
H 0.31 2.69 -1.56
H -0.66 2.60 -3.72
H -1.74 1.88 -2.55
H -0.09 0.36 -4.42
H -1.70 0.49 -4.43
H 0.56 -0.32 -1.47
H -2.15 -1.13 -0.37
H -1.89 -0.13 -1.79
H -4.11 0.32 -0.92
H -3.10 1.74 -0.61
H -2.80 0.55 1.53

Frequencies (harmonic, cm-1): 40, 48, 62, 78, 102, 118, 134, 143, 160, 193, 212, 220, 227, 238, 250, 255, 269, 287, 306, 319, 332, 347, 398, 405, 422, 437, 455, 464, 468, 486, 502, 512, 523, 581, 626, 639, 704, 777, 800, 827, 848, 856, 862, 876, 886, 900, 908, 932, 935, 955, 972, 995, 1010, 1022, 1039, 1049, 1075, 1083, 1084, 1099, 1104, 1111, 1117, 1129, 1145, 1150, 1151, 1167, 1173, 1189, 1196, 1205, 1212, 1229, 1254, 1254, 1262, 1264, 1273, 1285, 1308, 1314, 1320, 1329, 1335, 1343, 1355, 1368, 1370, 1376, 1381, 1385, 1387, 1391, 1395, 1400, 1403, 1409, 1415, 1419, 1421, 1430, 1447, 1466, 1488, 1490, 1492, 1497, 1501, 1502, 1506, 1507, 1510, 1532, 1661, 2892, 2908, 2979, 2999, 3011, 3014, 3017, 3018, 3022, 3024, 3028, 3040, 3043, 3054, 3063, 3070, 3072, 3074, 3078, 3082, 3085, 3085, 3102, 3112, 3121, 3145, 3508, 3589, 3736
Zero-point energy: 1181.0 kJ/mol
Entropy at 298.15 K (vibrations below 60 cm^-1 counted as 60): 609.5 J/(mol K)
Rotational constants (GHz): 0.439, 0.189, 0.144